Enthalpies of isomers, calculated (isolated molecules, 298.15 K):

C5H9NO2 (±0.8 kJ/mol)

isomer: enthalpy above the lowest of these (kJ/mol)
N/C=C\C(=O)CCO: 0
N/C=C/C(=O)CCO: 20

C9H14O2 (±0.9 kJ/mol)

CC(=O)[C@H]1CCC[C@H](C=O)C1: 0
CC(=O)[C@H]1CCC[C@@H](C=O)C1: 2

C5H10O3SSi (±1.9 kJ/mol)

CSCC(=O)OC(=O)C[SiH3]: 0
C[S@](=O)/C(O)=C/C(=O)C[SiH3]: 122

C15H28N2O3S3 (±4 kJ/mol)

O=S(=O)(N[C@H]1COCS[C@H]2CSCC[C@H]12)[C@H]1CCCCCCN1: 0
CS(=O)(=O)[C@H]1CC[C@H](O[C@H]2SC[C@@H](S)[C@@H]3CCCC[C@@]23NN)C1: 17